Enthalpies of homolysis, calculated (gas phase, 298.15 K, ±0.02 eV)

NC=CC=Cc1ccc(N)cc1:

bond	radicals formed	enthalpy of homolysis (eV)
N-H	[NH]C=CC=Cc1ccc(N)cc1 + [H] (hydrogen atom)	3.352
N-H	[NH]c1ccc(C=CC=CN)cc1 + [H] (hydrogen atom)	3.746
C-H	NC=C[C]=Cc1ccc(N)cc1 + [H] (hydrogen atom)	4.283
C-H	NC=[C]C=Cc1ccc(N)cc1 + [H] (hydrogen atom)	4.356
C-N	[NH2] (amino radical) + [CH]=CC=Cc1ccc(N)cc1	4.458
C-N	NC=CC=Cc1cc[c]cc1 + [NH2] (amino radical)	4.508
C-H	NC=CC=[C]c1ccc(N)cc1 + [H] (hydrogen atom)	4.564
C-H	N[C]=CC=Cc1ccc(N)cc1 + [H] (hydrogen atom)	4.645
C-H	NC=CC=Cc1[c]cc(N)cc1 + [H] (hydrogen atom)	4.882
C-H	NC=CC=Cc1c[c]c(N)cc1 + [H] (hydrogen atom)	4.891
C-C	[CH]=CN + [CH]=Cc1ccc(N)cc1	5.136
C-C	[CH]=CC=CN + Nc1cc[c]cc1	5.146

NC=CC=Cc1ccc([N+](=O)[O-])cc1:

bond	radicals formed	enthalpy of homolysis (eV)
C-N	NC=CC=Cc1cc[c]cc1 + O=[N+][O-]	3.247
N-H	[NH]C=CC=Cc1ccc([N+](=O)[O-])cc1 + [H] (hydrogen atom)	3.446
C-H	NC=C[C]=Cc1ccc([N+](=O)[O-])cc1 + [H] (hydrogen atom)	4.308
C-H	NC=[C]C=Cc1ccc([N+](=O)[O-])cc1 + [H] (hydrogen atom)	4.385
C-N	[NH2] (amino radical) + [CH]=CC=Cc1ccc([N+](=O)[O-])cc1	4.523
C-H	NC=CC=[C]c1ccc([N+](=O)[O-])cc1 + [H] (hydrogen atom)	4.540
C-H	N[C]=CC=Cc1ccc([N+](=O)[O-])cc1 + [H] (hydrogen atom)	4.655
C-H	NC=CC=Cc1[c]cc([N+](=O)[O-])cc1 + [H] (hydrogen atom)	4.866
C-H	NC=CC=Cc1c[c]c([N+](=O)[O-])cc1 + [H] (hydrogen atom)	4.985
C-C	[CH]=CC=CN + O=[N+]([O-])c1cc[c]cc1	5.192
C-C	[CH]=CN + [CH]=Cc1ccc([N+](=O)[O-])cc1	5.201

BrC=CC=CC1CCC1:

bond	radicals formed	enthalpy of homolysis (eV)
C-H	BrC=CC=C[C]1CCC1 + [H] (hydrogen atom)	3.423
C-Br	[Br] (bromine atom) + [CH]=CC=CC1CCC1	3.566
C-H	BrC=CC=CC1C[CH]C1 + [H] (hydrogen atom)	4.375
C-H	BrC=CC=CC1[CH]CC1 + [H] (hydrogen atom)	4.388
C-H	BrC=[C]C=CC1CCC1 + [H] (hydrogen atom)	4.397
C-H	BrC=C[C]=CC1CCC1 + [H] (hydrogen atom)	4.405
C-C	[CH]=CC=CBr + [CH]1CCC1	4.494
C-H	BrC=CC=[C]C1CCC1 + [H] (hydrogen atom)	4.757
C-H	Br[C]=CC=CC1CCC1 + [H] (hydrogen atom)	4.762
C-C	[CH]=CBr + [CH]=CC1CCC1	5.050